Calculated positions (Å), relaxed molecules. Atoms in no particular order

24
C11H12O
H -2.353 -3.625 -2.236
H -0.274 0.328 2.233
O 0.522 2.989 1.898
C 0.705 1.870 1.144
C -0.218 -2.559 0.222
C 0.816 2.203 -0.167
C 0.727 0.576 1.880
H 1.361 0.688 2.761
H 0.963 1.516 -0.982
C -1.017 -2.543 -1.008
C 0.689 3.629 -0.233
H -1.624 -1.401 -2.715
C 0.513 4.049 1.041
C -0.969 -1.306 -1.851
H 2.286 -0.468 0.690
H -1.273 -0.433 -1.273
H -1.771 -4.494 -0.710
C 0.527 -1.552 0.623
H 0.726 4.254 -1.108
C 1.252 -0.538 1.013
H 0.047 -1.119 -2.200
H -0.257 -3.457 0.829
C -1.754 -3.612 -1.337
H 0.376 5.015 1.490

Bonds of each atom but hydrogen, with their lengths:
O3: C4 1.362, C13 1.363
C4: O3 1.362, C6 1.357, C7 1.489
C5: C10 1.467, C18 1.315, H22 1.085
C6: C4 1.357, H9 1.076, C11 1.433
C7: H2 1.090, C4 1.489, H8 1.091, C20 1.506
C10: C5 1.467, C14 1.498, C23 1.339
C11: C6 1.433, C13 1.353, H19 1.076
C13: O3 1.363, C11 1.353, H24 1.074
C14: C10 1.498, H12 1.088, H16 1.090, H21 1.090
C18: C5 1.315, C20 1.306
C20: C7 1.506, H15 1.086, C18 1.306
C23: H1 1.080, C10 1.339, H17 1.082

Double bonds: C5=C18, C10=C23, C18=C20
Aromatic bonds: O3:C4, O3:C13, C4:C6, C6:C11, C11:C13

SMILES: C=C(C)C=C=CCc1ccco1

Atoms in the order of the SMILES: C23, C10, C14, C5, C18, C20, C7, C4, C6, C11, C13, O3

---

12
C3H4FNO3
O -1.619 -0.955 -1.621
C 0.586 -0.149 1.334
H 1.098 2.394 -1.203
C -0.088 -0.057 -0.001
H 0.619 0.831 1.806
H 0.063 -0.868 1.956
C -1.096 -1.094 -0.400
N 0.126 0.854 -0.874
F 1.887 -0.584 1.154
H -1.217 -0.173 -2.027
O 1.053 1.783 -0.464
O -1.412 -1.984 0.340

Bonds of each atom but hydrogen, with their lengths:
O1: C7 1.336, H10 0.968
C2: C4 1.498, H5 1.088, H6 1.085, F9 1.384
C4: C2 1.498, C7 1.500, N8 1.280
C7: O1 1.336, C4 1.500, O12 1.200
N8: C4 1.280, O11 1.375
F9: C2 1.384
O11: H3 0.960, N8 1.375
O12: C7 1.200

Double bonds: C4=N8, C7=O12

C4=N8 Z: C2 and O11 on the same side

SMILES: O=C(O)/C(CF)=N/O

Atoms in the order of the SMILES: O12, C7, O1, C4, C2, F9, N8, O11

---

19
C5H10O3S
H -3.705 0.634 -1.949
O -0.267 -1.074 0.148
C 1.744 0.143 2.136
C -0.865 -0.205 -0.743
H 0.686 0.382 2.188
H -0.240 0.137 -1.557
O 1.852 1.128 -0.261
H -2.162 1.403 -2.327
H -2.666 -0.201 0.288
H 1.297 -1.504 -1.166
C 1.071 -1.373 -0.104
C -2.126 0.175 -0.572
H 1.329 -2.275 0.444
H 1.979 -0.762 2.688
H 2.345 0.976 2.494
O 3.514 -0.617 0.364
H -3.154 2.006 -1.001
S 2.189 -0.074 0.444
C -2.822 1.103 -1.514

Bonds of each atom but hydrogen, with their lengths:
O2: C4 1.381, C11 1.394
C3: H5 1.086, H14 1.086, H15 1.088, S18 1.763
C4: O2 1.381, H6 1.082, C12 1.328
O7: S18 1.434
C11: O2 1.394, H10 1.094, H13 1.086, S18 1.799
C12: C4 1.328, H9 1.083, C19 1.494
O16: S18 1.434
S18: C3 1.763, O7 1.434, C11 1.799, O16 1.434
C19: H1 1.090, H8 1.089, C12 1.494, H17 1.090

Double bonds: C4=C12, O7=S18, O16=S18

C12=C4 E: C19 and O2 on opposite sides

SMILES: C/C=C/OCS(C)(=O)=O

Atoms in the order of the SMILES: C19, C12, C4, O2, C11, S18, C3, O7, O16

---

20
C9H9NO
O 0.033 -0.986 1.839
H 2.314 3.395 3.587
H 0.907 -2.299 -2.372
H 0.691 3.550 4.263
C 0.478 1.334 1.948
C -0.598 -1.340 -0.197
H -0.388 0.805 -0.853
C -1.061 -2.104 -1.396
H 0.279 -1.371 -4.531
H 1.103 4.377 2.758
H -2.048 -1.751 -1.695
N -0.388 -1.958 0.938
C 0.829 2.302 2.577
C 1.258 3.468 3.337
C -0.320 0.049 -0.092
H -1.155 -3.150 -1.104
C -0.442 -1.452 -3.731
C 0.067 0.205 1.201
C -0.109 -1.962 -2.547
H -1.449 -1.107 -3.929

Bonds of each atom but hydrogen, with their lengths:
O1: N12 1.391, C18 1.352
C5: C13 1.207, C18 1.415
C6: C8 1.495, N12 1.309, C15 1.420
C8: C6 1.495, H11 1.090, H16 1.090, C19 1.500
N12: O1 1.391, C6 1.309
C13: C5 1.207, C14 1.456
C14: H2 1.088, H4 1.089, H10 1.089, C13 1.456
C15: C6 1.420, H7 1.075, C18 1.359
C17: H9 1.080, C19 1.331, H20 1.083
C18: O1 1.352, C5 1.415, C15 1.359
C19: H3 1.085, C8 1.500, C17 1.331

Double bond: C17=C19
Triple bond: C5#C13
Aromatic bonds: O1:N12, O1:C18, C6:N12, C6:C15, C15:C18

SMILES: C=CCc1cc(C#CC)on1

Atoms in the order of the SMILES: C17, C19, C8, C6, C15, C18, C5, C13, C14, O1, N12

---

32
C13H17NO
C -1.224 1.361 -2.397
C 1.300 0.629 -1.530
C -0.195 1.195 -3.327
O -0.531 1.417 -4.625
N -0.359 -1.772 0.617
C 0.490 1.245 -5.588
H -1.680 -1.758 5.107
H 0.470 -3.158 3.643
H -1.600 -0.064 3.282
H 0.872 0.223 -5.580
H 1.593 0.668 1.103
H -0.001 1.271 1.476
H -2.203 1.646 -2.752
H 1.313 1.942 -5.418
H -1.074 -2.745 2.876
C -0.717 -1.514 4.665
H 1.331 -0.884 3.096
C 1.074 0.829 -2.892
C 0.534 0.537 0.867
C 0.121 -0.846 1.347
H -1.785 1.287 -0.339
H 2.291 0.341 -1.201
H -0.262 0.663 4.199
H 1.887 0.696 -3.589
H -0.426 -1.458 -0.351
C -0.644 -0.260 3.767
H 0.037 -1.478 5.451
C 0.291 0.793 -0.590
H 0.032 1.454 -6.549
C -0.979 1.159 -1.050
C 0.289 -1.064 2.817
C -0.243 -2.357 3.461

Bonds of each atom but hydrogen, with their lengths:
C1: C3 1.397, H13 1.080, C30 1.384
C2: C18 1.395, H22 1.083, C28 1.389
C3: C1 1.397, O4 1.359, C18 1.391
O4: C3 1.359, C6 1.414
N5: C20 1.273, H25 1.020
C6: O4 1.414, H10 1.091, H14 1.092, H29 1.085
C16: H7 1.087, C26 1.544, H27 1.090, C32 1.544
C18: C2 1.395, C3 1.391, H24 1.079
C19: H11 1.093, H12 1.094, C20 1.521, C28 1.499
C20: N5 1.273, C19 1.521, C31 1.496
C26: H9 1.090, C16 1.544, H23 1.088, C31 1.555
C28: C2 1.389, C19 1.499, C30 1.399
C30: C1 1.384, H21 1.082, C28 1.399
C31: H17 1.094, C20 1.496, C26 1.555, C32 1.539
C32: H8 1.088, H15 1.088, C16 1.544, C31 1.539

Double bond: N5=C20
Aromatic bonds: C1:C3, C1:C30, C2:C18, C2:C28, C3:C18, C28:C30

SMILES: COc1ccc(CC(=N)C2CCC2)cc1

Atoms in the order of the SMILES: C6, O4, C3, C18, C2, C28, C19, C20, N5, C31, C32, C16, C26, C30, C1

---

20
C7H8O5
H 0.282 -1.090 -0.064
O -2.035 -0.457 0.928
C -0.087 0.589 1.906
C -1.454 -0.053 1.902
H 0.155 2.512 0.850
H 1.318 -0.615 -3.167
C 0.496 -0.466 -0.928
C -0.612 -0.666 -1.938
H 0.026 1.162 2.821
O 2.166 -0.727 -2.695
O -0.442 -0.652 -3.141
C 0.437 0.990 -0.528
O 2.767 -1.064 -0.584
H 0.623 1.701 -1.325
C 1.917 -0.798 -1.387
O -1.952 -0.170 3.144
H -2.798 -0.628 3.061
H 0.632 -0.233 1.957
H -1.614 -0.778 -1.507
C 0.176 1.441 0.698

Bonds of each atom but hydrogen, with their lengths:
O2: C4 1.204
C3: C4 1.510, H9 1.086, H18 1.093, C20 1.501
C4: O2 1.204, C3 1.510, O16 1.343
C7: H1 1.087, C8 1.513, C12 1.511, C15 1.530
C8: C7 1.513, O11 1.215, H19 1.096
O10: H6 0.977, C15 1.333
O11: C8 1.215
C12: C7 1.511, H14 1.084, C20 1.332
O13: C15 1.199
C15: C7 1.530, O10 1.333, O13 1.199
O16: C4 1.343, H17 0.966
C20: C3 1.501, H5 1.082, C12 1.332

Double bonds: O2=C4, C8=O11, C12=C20, O13=C15

C7 [C@H]: H1, C12, C15 anticlockwise seen from C8
C12=C20 Z: C7 and C3 on the same side

SMILES: O=C[C@H](/C=C\CC(=O)O)C(=O)O

Atoms in the order of the SMILES: O11, C8, C7, C12, C20, C3, C4, O2, O16, C15, O13, O10